Relaxed molecules: calculated positions (pm); atoms in no particular order

atom x y z
H1 291.9 -61.0 39.9
C2 87.1 -104.7 114.1
N3 -221.3 49.4 -42.3
C4 152.8 38.9 -79.2
C5 -83.9 42.2 5.0
H6 89.7 -54.5 211.4
H7 228.5 80.4 -144.4
H8 115.7 -208.2 132.7
H9 -285.1 30.2 33.8
H10 -24.9 25.6 -200.8
H11 -127.8 -126.4 130.4
C12 -53.5 -98.2 55.6
H13 -61.8 113.3 85.8
H14 -63.2 -168.1 -27.7
C15 187.0 -40.5 22.5
H16 -241.7 143.2 -75.0
Br17 -0.2 265.4 -152.3
C18 10.7 73.1 -109.5

Bonds of each atom but hydrogen, with their lengths:
C2: H6 109.5, H8 109.0, C12 152.4, C15 150.0
N3: C5 145.5, H9 101.1, H16 101.4
C4: H7 108.2, C15 133.5, C18 149.3
C5: N3 145.5, C12 152.3, H13 109.9, C18 151.7
C12: C2 152.4, C5 152.3, H11 109.1, H14 109.2
C15: H1 108.3, C2 150.0, C4 133.5
Br17: C18 197.3
C18: C4 149.3, C5 151.7, H10 108.9, Br17 197.3

Double bond: C4=C15

SMILES: N[C@H]1CCC=C[C@@H]1Br

Atoms in the order of the SMILES: N3, C5, C12, C2, C15, C4, C18, Br17

---

atom x y z
C1 505.0 -23.9 46.8
H2 -383.3 -202.0 125.1
H3 -255.6 48.1 256.7
H4 -194.3 -173.4 -41.9
H5 -254.0 132.4 -216.1
H6 530.6 188.2 62.6
H7 300.1 237.5 -10.9
H8 -82.6 161.8 -249.4
C9 -419.0 -103.1 95.5
H10 -121.7 69.8 143.6
H11 -306.9 -88.1 -146.9
H12 -472.8 -60.5 180.0
C13 333.1 134.7 -4.3
C14 107.8 66.4 -78.3
N15 -123.0 3.4 -121.1
C16 243.5 32.1 -36.9
C17 -204.9 4.7 170.6
H18 91.7 168.8 -109.5
C19 -232.9 -74.5 -67.6
H20 -152.1 211.7 -94.3
H21 -489.7 -116.0 13.5
H22 226.1 -181.8 -57.4
H23 -341.6 83.7 26.3
H24 -163.2 -91.5 201.5
C25 -154.5 134.4 -172.0
C26 462.8 107.9 37.3
H27 454.4 -230.2 19.7
H28 18.0 -120.0 -36.1
C29 419.4 -128.2 13.9
C30 4.0 -20.0 -75.6
Cl31 666.7 -58.8 98.7
C32 290.4 -99.7 -28.4
C33 -302.0 -14.3 55.0

Bonds of each atom but hydrogen, with their lengths:
C1: C26 138.7, C29 138.9, Cl31 173.4
C9: H2 109.2, H12 108.9, H21 109.0, C33 152.4
C13: H7 108.2, C16 140.1, C26 138.8
C14: C16 146.0, H18 108.3, C30 135.1
N15: C19 144.9, C25 144.0, C30 136.9
C16: C13 140.1, C14 146.0, C32 140.2
C17: H3 108.9, H10 109.0, H24 109.3, C33 152.2
C19: H4 109.2, H11 109.3, N15 144.9, C33 153.1
C25: H5 108.9, H8 109.1, N15 144.0, H20 109.6
C26: C1 138.7, H6 108.1, C13 138.8
C29: C1 138.9, H27 108.0, C32 138.7
C30: C14 135.1, N15 136.9, H28 108.4
Cl31: C1 173.4
C32: C16 140.2, H22 108.2, C29 138.7
C33: C9 152.4, C17 152.2, C19 153.1, H23 109.5

Double bond: C14=C30
Aromatic bonds: C1:C26, C1:C29, C13:C16, C13:C26, C16:C32, C29:C32

SMILES: CC(C)CN(C)/C=C/c1ccc(Cl)cc1

Atoms in the order of the SMILES: C17, C33, C9, C19, N15, C25, C30, C14, C16, C13, C26, C1, Cl31, C29, C32

---

atom x y z
H1 -99.6 -208.5 -125.7
C2 145.2 -14.0 193.6
H3 224.8 -74.2 -52.8
H4 96.7 -33.3 -289.1
H5 129.9 -220.5 -81.2
O6 125.3 -31.1 325.1
C7 111.6 -138.9 116.8
H8 -308.1 -88.7 -105.2
C9 -215.2 -36.1 -87.8
H10 36.3 237.8 88.9
H11 -320.1 129.9 -4.7
H12 175.2 -219.0 154.8
H13 -208.1 175.5 -132.7
H14 151.8 98.1 -182.3
O15 -35.0 238.3 23.2
H16 143.5 53.8 367.1
C17 -222.1 108.8 -47.6
C18 -100.1 -102.0 -102.4
C19 -119.5 140.6 58.9
C20 128.8 -121.7 -32.9
N21 24.6 -37.1 -88.4
H22 8.7 -165.4 141.8
H23 -13.5 97.7 -243.4
C24 67.4 34.4 -207.9
O25 -116.3 86.8 166.8
O26 187.7 89.0 147.0

Bonds of each atom but hydrogen, with their lengths:
C2: O6 134.1, C7 150.4, O26 120.8
O6: C2 134.1, H16 96.5
C7: C2 150.4, H12 109.1, C20 151.7, H22 109.2
C9: H8 108.2, C17 150.5, C18 133.4
O15: H10 97.0, C19 134.0
C17: C9 150.5, H11 109.0, H13 109.0, C19 151.3
C18: H1 109.0, C9 133.4, N21 141.3
C19: O15 134.0, C17 151.3, O25 120.6
C20: H3 108.9, H5 110.0, C7 151.7, N21 145.2
N21: C18 141.3, C20 145.2, C24 145.7
C24: H4 109.7, H14 108.8, N21 145.7, H23 108.7
O25: C19 120.6
O26: C2 120.8

Double bonds: C2=O26, C9=C18, C19=O25

SMILES: CN(/C=C\CC(=O)O)CCC(=O)O

Atoms in the order of the SMILES: C24, N21, C18, C9, C17, C19, O25, O15, C20, C7, C2, O26, O6

---

atom x y z
O1 140.0 -89.1 85.4
O2 -158.9 265.1 -118.1
H3 137.7 -151.8 10.4
C4 -42.3 -305.7 212.6
C5 20.1 118.4 -63.6
H6 -6.4 -41.3 218.6
H7 35.6 407.8 -221.1
F8 165.1 256.7 -252.5
H9 -73.2 -408.4 194.8
O10 -8.0 -265.7 -45.0
H11 122.0 92.0 -87.1
S12 -89.9 -211.8 67.4
C13 7.7 -58.2 111.6
H14 -94.4 -265.4 299.4
C15 -44.8 229.1 -137.7
H16 -13.6 286.0 -340.8
C17 -47.9 55.0 32.2
C18 34.9 301.5 -244.4
H19 65.7 -299.4 224.1
H20 -149.9 85.3 53.6

Bonds of each atom but hydrogen, with their lengths:
O1: H3 97.8, C13 138.4
O2: C15 121.2
C4: H9 108.7, S12 179.3, H14 109.0, H19 108.8
C5: H11 107.9, C15 148.2, C17 133.5
F8: C18 137.9
O10: S12 149.2
S12: C4 179.3, O10 149.2, C13 187.3
C13: O1 138.4, H6 109.2, S12 187.3, C17 149.0
C15: O2 121.2, C5 148.2, C18 151.6
C17: C5 133.5, C13 149.0, H20 108.5
C18: H7 108.8, F8 137.9, C15 151.6, H16 109.0

Double bonds: O2=C15, C5=C17, O10=S12

SMILES: C[S@](=O)[C@@H](O)/C=C/C(=O)CF

Atoms in the order of the SMILES: C4, S12, O10, C13, O1, C17, C5, C15, O2, C18, F8